## Acidities of N#CC1COC(C(=O)O)C1 (computed, gas phase, 298.15 K, from a machine-learned potential, ±0.5 kcal/mol)

ion formed,atom,deprotonation enthalpy (kcal/mol)
N#CC1COC(C(=O)[O-])C1,O,330.2
N#C[C-]1COC(C(=O)O)C1,C,353.8
N#CC1CO[C-](C(=O)O)C1,C,359.7